## Calculated enthalpies of isomers (isolated molecules, 298.15 K)

### C13H18N4OS2 (±0.3 kcal/mol)

{"isomer": "c1cnc(CS[C@H]2COC[C@]34CNCS[C@@H]3C[C@H]24)nn1", "enthalpy_above_the_lowest_of_these_kcal_per_mol": 0.0}
{"isomer": "c1cnc(CS[C@H]2COC[C@@]34CNCS[C@@H]3C[C@H]24)nn1", "enthalpy_above_the_lowest_of_these_kcal_per_mol": 3.0}
{"isomer": "c1cnc(CS[C@H]2COC[C@@]34CNCS[C@H]3C[C@H]24)nn1", "enthalpy_above_the_lowest_of_these_kcal_per_mol": 33.0}

### C9H16N2O (±0.2 kcal/mol)

{"isomer": "CC#CC/N=C(\\CN(C)C)OC", "enthalpy_above_the_lowest_of_these_kcal_per_mol": 0.0}
{"isomer": "CC#CC/N=C(/CN(C)C)OC", "enthalpy_above_the_lowest_of_these_kcal_per_mol": 3.6}

### C13H19N3O3 (±0.3 kcal/mol)

{"isomer": "CO[C@H]1C[C@H](C)[C@@H]2O[C@@]21NCc1cc(CO)cnn1", "enthalpy_above_the_lowest_of_these_kcal_per_mol": 0.0}
{"isomer": "CO[C@H]1C[C@H](C)[C@H]2O[C@@]12NCc1cc(CO)cnn1", "enthalpy_above_the_lowest_of_these_kcal_per_mol": 1.1}

### C3H3ClO2 (±0.3 kcal/mol)

{"isomer": "O=C(O)/C=C/Cl", "enthalpy_above_the_lowest_of_these_kcal_per_mol": 0.0}
{"isomer": "O=CCC(=O)Cl", "enthalpy_above_the_lowest_of_these_kcal_per_mol": 5.8}
{"isomer": "O=C=C(O)CCl", "enthalpy_above_the_lowest_of_these_kcal_per_mol": 32.7}
{"isomer": "O=C[C@H]1O[C@@H]1Cl", "enthalpy_above_the_lowest_of_these_kcal_per_mol": 38.0}

### C10H12N4O2 (±0.7 kcal/mol)

{"isomer": "C[C@H](O)c1ncnc2nc(CCO)cnc12", "enthalpy_above_the_lowest_of_these_kcal_per_mol": 0.0}
{"isomer": "CC(=O)N(/C=N/O)c1ncnc2c1CCC2", "enthalpy_above_the_lowest_of_these_kcal_per_mol": 23.5}

### C16H22N2O3S (±0.3 kcal/mol)

{"isomer": "C=C[C@H](O)[C@H]1CC[C@H](C(=O)N[C@H]2Cc3scnc32)C[C@H]1OC", "enthalpy_above_the_lowest_of_these_kcal_per_mol": 0.0}
{"isomer": "C=C[C@H](O)[C@H]1CC[C@H](C(=O)N[C@H]2Cc3scnc32)C[C@@H]1OC", "enthalpy_above_the_lowest_of_these_kcal_per_mol": 2.4}
{"isomer": "C=C[C@H](O)[C@H]1CC[C@@H](C(=O)N[C@@H]2Cc3scnc32)C[C@@H]1OC", "enthalpy_above_the_lowest_of_these_kcal_per_mol": 3.9}
{"isomer": "C=C[C@H](O)[C@H]1CC[C@@H](C(=O)N[C@@H]2Cc3scnc32)C[C@H]1OC", "enthalpy_above_the_lowest_of_these_kcal_per_mol": 5.5}